## Geometry (calculated, isolated molecules, Å, at the energy minimum)

### CCc1csc(Cc2ccccc2)n1, C12H13NS

Rotational constants (GHz): 1.111, 0.367, 0.309

27
CCc1csc(Cc2ccccc2)n1 C12H13NS
C 1.781 -1.710 -0.689
H -0.112 2.574 2.850
N 1.452 -0.375 -0.808
H 1.624 2.081 1.355
S 1.786 -0.832 1.686
H -0.256 -3.051 -1.997
C 1.026 1.638 0.558
H 1.253 2.164 -0.368
H 2.270 -3.117 0.924
H 0.183 -1.618 -2.926
C -2.208 2.376 2.427
C -0.442 1.772 0.890
C -0.854 2.270 2.123
H -3.496 1.178 -0.465
H -1.089 0.978 -0.994
H 2.602 -2.130 -2.591
H -4.214 2.066 1.731
C -2.757 1.485 0.262
H 2.185 -3.553 -1.649
C 1.996 -2.132 0.589
C -1.406 1.378 -0.039
H -2.514 2.763 3.389
C 1.419 0.207 0.355
H 0.579 -3.225 -3.544
C -3.162 1.985 1.497
C 0.507 -2.618 -2.643
C 1.850 -2.552 -1.922

### O=C(O)C[C@@H]1COC(=O)[C@@H]1[C@H]1CO1, C8H10O5

Rotational constants (GHz): 1.123, 0.569, 0.437

23
O=C(O)C[C@@H]1COC(=O)[C@@H]1[C@H]1CO1 C8H10O5
H 2.278 0.461 1.583
H -0.912 1.541 -0.190
H 0.866 -3.089 -1.865
C -0.193 -1.205 -1.473
O -0.913 -2.334 -0.973
H -0.514 -2.730 -3.026
H -0.808 -0.481 -1.997
O 1.928 0.601 -2.330
H 1.177 1.851 1.605
C -0.026 -2.517 -2.084
H 1.543 -1.426 -0.270
C 0.830 -0.640 -0.535
H 0.199 -0.719 1.554
C -1.001 0.743 0.552
O -0.996 1.234 2.914
O 1.960 1.391 -0.233
H -1.775 0.066 0.187
H -2.905 2.398 2.491
C 1.469 0.964 1.053
O -2.638 2.052 1.630
C 1.629 0.483 -1.178
C 0.315 0.008 0.754
C -1.509 1.349 1.831

### CC(=O)[C@@H]1CCC[C@H]1N[N+](=O)[O-], C7H12N2O3

Rotational constants (GHz): 1.261, 0.789, 0.556

24
CC(=O)[C@@H]1CCC[C@H]1N[N+](=O)[O-] C7H12N2O3
C -1.584 -1.623 -0.187
H -1.574 -0.944 -2.284
O 1.780 1.890 -0.820
H -1.973 -0.248 1.429
H 2.371 1.014 1.832
O 1.754 -1.483 0.218
O 0.856 3.227 -2.271
C -0.013 0.073 0.551
C 1.329 -0.557 0.875
C -1.146 -0.855 1.058
H -2.378 0.139 -1.136
H 0.601 -0.321 -1.476
C -0.228 0.181 -0.973
H 1.402 0.041 2.929
H -0.824 -1.506 1.870
C 2.063 -0.006 2.063
H -2.566 -2.080 -0.082
H -0.861 1.740 -2.263
H 2.934 -0.615 2.285
N -0.328 1.564 -1.424
N 0.855 2.265 -1.523
H -0.860 -2.406 -0.413
C -1.539 -0.550 -1.269
H -0.073 1.058 1.011

### C[C@@H](CC(N)=O)C(C)(C)C, C8H17NO

Rotational constants (GHz): 2.299, 0.722, 0.708

27
C[C@@H](CC(N)=O)C(C)(C)C C8H17NO
H 0.367 -2.310 1.635
H -1.265 4.421 0.053
H -0.050 1.156 -1.563
H 2.332 -1.898 -0.497
H -1.531 -0.138 0.035
H -1.120 -2.538 0.709
H 0.139 -0.731 -2.375
C -0.039 -2.408 0.630
C -1.124 2.413 -0.270
H -0.758 -0.533 2.343
H 0.377 -3.315 0.190
C -0.476 0.042 0.257
C -0.353 0.290 1.759
H 2.129 -0.197 -0.897
H -1.190 -1.700 -1.736
C -0.092 1.323 -0.486
H 2.163 -0.714 0.794
H -0.908 1.187 2.036
C -0.115 -1.528 -1.677
C 1.818 -0.981 -0.206
O -2.321 2.203 -0.322
H 0.894 1.668 -0.169
H 0.687 0.438 2.055
N -0.622 3.654 -0.024
H 0.362 3.832 -0.016
H 0.393 -2.432 -2.016
C 0.305 -1.199 -0.243

### O=C(N/C=C/c1nnoc1F)Nc1cccc(Cl)c1CCO, C13H12ClFN4O3

Rotational constants (GHz): 0.495, 0.115, 0.096

34
O=C(N/C=C/c1nnoc1F)Nc1cccc(Cl)c1CCO C13H12ClFN4O3
F 2.366 3.835 4.807
H 0.118 -1.127 2.126
H -3.231 -0.549 -4.301
N 1.138 0.651 4.865
C -2.499 -0.894 -3.585
C 1.379 2.189 3.329
C -0.573 -1.787 -1.745
C 0.537 -2.283 -0.851
O -0.103 2.390 -2.436
C 1.844 2.680 4.504
N 0.957 0.912 3.646
C 1.311 2.772 2.004
C -1.390 -2.674 -2.448
C 0.120 1.814 -1.390
N -0.061 0.481 -1.160
O 0.035 -1.110 1.170
H 0.858 3.474 -0.536
H 1.720 3.765 1.873
O 1.729 1.800 5.481
H -1.862 1.088 -3.049
C 0.187 -2.421 0.622
Cl -1.224 -4.387 -2.194
H 0.853 -3.261 -1.208
H 0.996 -2.946 1.133
H 0.367 1.101 1.202
C 0.761 2.083 0.994
H 0.190 0.109 -0.257
H -0.736 -2.991 0.744
C -1.737 0.030 -2.886
H 1.397 -1.616 -0.938
H -2.940 -2.985 -3.889
C -2.344 -2.255 -3.363
N 0.631 2.522 -0.304
C -0.794 -0.413 -1.960

### O=C(N/C=C\c1nnoc1F)Nc1cccc(Cl)c1CCO, C13H12ClFN4O3

Rotational constants (GHz): 0.662, 0.096, 0.085

34
O=C(N/C=C\c1nnoc1F)Nc1cccc(Cl)c1CCO C13H12ClFN4O3
H 0.367 -0.277 -0.237
H 1.476 2.634 1.466
H 0.390 -1.964 1.301
C 3.165 1.745 2.456
C 3.834 0.569 2.762
N -1.703 1.092 -0.466
H 1.655 -1.923 -1.936
C 3.289 -0.634 2.339
N 0.318 0.430 0.479
H 2.969 -2.511 -0.209
C 1.886 -2.571 -0.091
C 2.090 -0.713 1.628
H -2.412 1.811 -0.486
H 1.577 -3.613 -0.193
F -5.285 -0.209 -4.184
H 1.771 -2.777 2.017
H -1.128 -0.792 -1.184
H 3.571 2.691 2.782
N -5.123 2.575 -2.206
O -5.722 1.766 -3.238
C -0.698 1.345 0.460
H 4.758 0.572 3.320
N -4.114 1.959 -1.777
Cl 4.155 -2.091 2.735
C -3.929 0.754 -2.423
C -2.861 -0.184 -2.165
C 1.992 1.722 1.716
C 1.465 0.503 1.294
O -0.772 2.319 1.180
H -2.873 -1.100 -2.735
O 1.233 -1.777 -1.088
C -1.863 -0.008 -1.278
C -4.957 0.699 -3.310
C 1.478 -2.041 1.271